# Vibrations of NCc1cccc(Oc2csnn2)c1, C9H9N3OS (calculated, gas phase, harmonic)

Vibrational wavenumbers, cm⁻¹: 7, 43, 47, 67, 155, 208, 243, 263, 272, 335, 397, 449, 453, 516, 527, 570, 583, 636, 673, 686, 715, 750, 761, 803, 832, 852, 902, 910, 933, 952, 994, 1002, 1014, 1019, 1070, 1108, 1150, 1173, 1178, 1186, 1266, 1279, 1298, 1333, 1338, 1360, 1426, 1477, 1512, 1523, 1544, 1638, 1654, 1663, 2997, 3055, 3177, 3198, 3206, 3214, 3274, 3508, 3598
Zero-point energy: 454 kJ/mol
Entropy at 298.15 K (vibrations below 60 cm^-1 counted as 60): 465.8 J/(mol K)
Rotational constants (GHz): 1.165, 0.333, 0.299